## Geometry, computed (isolated molecules, Å, at the energy minimum)

46
C15H25NO4S
C -0.1287 1.3296 2.8943
H 3.5488 0.3039 -2.1754
C -0.5186 0.0048 -0.0524
H -2.4937 0.5301 -1.4777
H -0.6591 1.6155 3.8052
H -2.2042 -1.9925 -0.7384
H 1.5280 0.0265 -1.3527
C 3.0663 -0.9290 -0.4402
O -1.6997 -0.4477 0.5452
C -0.9246 1.8440 1.7040
H -0.8156 -0.7086 2.8298
H 1.9592 0.1026 1.8591
C -0.9452 2.5269 -0.6630
O 3.4518 -1.6893 0.4342
S -0.2559 2.5313 -2.3330
C -0.9022 -2.7348 0.8011
H -0.7224 3.5182 -0.2708
H -2.0993 -0.6349 -2.7372
H -2.9408 -1.9873 0.8714
C -1.3700 1.3421 -3.1070
C -2.0142 -1.8259 0.3252
H -1.1521 -3.7668 0.5497
H -2.4557 2.6653 -4.0155
H -0.9693 2.9331 1.7814
H 0.5524 -0.4271 3.8827
H 0.3115 -2.4779 -0.9477
O -0.5675 -0.2390 -1.4607
H -0.8125 -2.6782 1.8864
H 1.6009 -1.5581 2.1835
C 0.3992 -2.3257 0.1287
C 0.1274 -0.1707 2.9100
H -2.0312 2.4606 -0.7319
H -0.8250 0.9754 -3.9803
H -1.9513 1.4837 1.7561
C 1.1450 -0.6245 1.8600
C -0.3521 1.5070 0.3190
H 4.9080 -0.1137 -1.1106
H 1.2411 -2.9166 0.4844
N 1.8099 -0.4172 -0.4934
C -1.7090 0.2033 -2.1578
H 0.7261 1.6891 0.3296
O -2.6182 1.8845 -3.4809
H 4.2262 -1.3370 -2.1723
C 3.9834 -0.4755 -1.5531
H 0.8379 1.8425 2.9248
C 0.7148 -0.8419 0.3859
SMILES: CC(=O)N[C@@]12CCCC[C@@H]3CS[C@H](O)CO[C@]31OCCC2

46
C15H25NO4S
O 1.3930 0.1000 -0.9952
H -0.6399 -4.4739 -1.7045
C 1.8114 3.1977 0.5633
H -2.2847 -1.7444 1.4924
C -1.1720 -0.3532 2.6971
C -2.2551 -0.6708 1.6774
C -0.6358 -4.0939 -0.6843
H 2.0666 -0.1826 -2.8637
H -1.5289 1.0019 -2.1423
H 0.3907 -1.5807 1.8285
H -1.2051 -4.7869 -0.0702
H 2.7853 -0.3042 0.9650
H 0.3595 3.7953 -0.8599
C 0.3321 0.5537 -0.1825
H -0.2692 -0.1378 -3.9261
O -0.0454 1.8824 -0.5006
H 0.8952 -0.5434 3.1366
H 1.6071 2.6991 -1.4790
N -0.5289 -1.6947 -0.3795
C -0.9346 -0.2929 -0.5288
H 3.0598 4.6287 0.9334
H -1.3513 -0.9591 3.5878
C -0.0904 -0.4329 -2.8911
O -2.5291 -2.6494 -0.8785
H 1.1389 1.3034 -2.6619
H 0.4631 -1.8577 -0.4262
H -1.2658 0.6910 3.0137
H -3.2224 -0.4155 2.1153
S 3.1778 2.0138 0.7582
C 2.3335 0.5596 1.4497
H 2.5686 0.5210 2.5111
H -2.1304 1.1424 0.5043
C 0.9351 2.8961 -0.6435
C -1.2712 -0.0479 -2.0102
H 1.2225 3.2475 1.4809
C 0.8090 0.5136 1.3053
C -1.3315 -2.7517 -0.6669
C 1.1763 0.2446 -2.4081
C -2.1459 0.0618 0.3467
H 0.0387 -1.5160 -2.8870
H 0.3902 -4.0491 -0.3243
O 2.3919 4.4478 0.2666
H -3.0397 -0.1668 -0.2320
H 0.4071 1.4357 1.7256
C 0.2685 -0.5819 2.2431
H -2.1446 -0.6498 -2.2557
SMILES: CC(=O)N[C@@]12CCCC[C@H]3CS[C@@H](O)CO[C@@]31OCCC2

46
C15H25NO4S
H -0.5820 2.0126 -0.6952
H 2.5109 4.1966 -0.5499
H 3.2854 2.0039 -0.6450
H -2.5886 -0.5357 -2.6660
C -2.6730 0.7007 -0.9342
C 1.7185 3.4498 -0.5879
H 1.5820 -2.6341 1.1940
H -2.5459 -1.4367 -1.1807
H -1.6736 -2.8600 2.4490
C 0.1316 -0.8845 -0.5021
H -3.7518 0.5926 -0.8032
C -0.5936 1.5231 0.2794
H -2.5318 1.5756 -1.5766
H -1.3460 -4.4501 1.7240
C -0.2287 2.6019 1.3126
H -1.1291 2.9636 1.8064
O 1.5559 1.0024 -0.6762
C 1.4230 -1.6863 -0.7311
H -2.1567 0.2184 1.1287
C 2.2771 -0.6098 1.3853
C 0.5351 0.4663 0.1605
C -0.6474 -0.6814 -1.8101
H 2.4207 2.0478 0.9067
H -0.5672 -1.2719 1.4448
H 3.0736 -0.0033 0.9530
C -2.1606 -0.5393 -1.6614
H 2.5199 -0.7990 2.4284
O 1.2802 3.3987 -1.9215
O -1.0988 -3.4547 -0.7341
H 0.4287 2.2095 2.0829
H -2.8436 -3.6102 1.3505
N -0.6714 -1.5964 0.4989
C -1.7836 -3.4695 1.5543
C -2.0466 1.0374 0.4207
C 2.3076 2.1041 -0.1743
H 0.9807 2.4969 -2.0798
H -0.2233 0.1854 -2.3239
S 0.4826 4.1039 0.5867
C 2.1347 -1.9045 0.6017
H 1.1508 -2.6422 -1.1744
H -0.4570 -1.5472 -2.4429
H 3.1316 -2.3172 0.4414
H -2.6142 1.8756 0.8286
H 2.0571 -1.1492 -1.4333
C -1.1422 -2.8581 0.3301
O 1.0691 0.1744 1.4347
SMILES: CC(=O)N[C@@]12CCCC[C@H]3CS[C@H](O)CO[C@@]31OCCC2

34
C11H20OSi2
C -1.0316 -0.9319 1.2680
H 1.0821 -2.3077 -0.4342
H 1.7246 -0.8724 -4.4146
H 1.3369 1.8956 -1.1942
C -1.5231 1.7672 1.6114
H -0.1270 0.3265 5.0678
C 1.5708 0.8995 -0.8163
H -1.6329 1.0379 -2.7588
H 1.3433 0.7327 4.1489
H 3.0636 -0.1463 -3.5222
H -3.2780 -0.7662 -1.1454
H -2.5614 1.6615 -0.2480
C 0.4328 1.1360 4.5962
H 2.6449 0.8577 -0.6220
H 1.2746 -2.9024 -2.0861
Si -1.2191 -0.3556 -2.4543
H 1.0462 0.7698 0.1313
C 1.5612 -2.1097 -1.3937
C -0.5378 -0.2823 2.4014
H -0.8379 -1.9907 1.1496
C -1.7604 -0.2594 0.2949
H 0.0250 -0.8454 3.1295
C -1.9986 1.1072 0.4926
C -0.7830 1.0752 2.5725
H 0.6944 1.8772 5.3436
O -0.3521 1.8104 3.6340
Si 1.0854 -0.4194 -2.0530
H 1.7287 0.8595 -4.0856
H 2.6415 -2.1692 -1.2462
H -1.5760 -1.1791 -3.6383
H -2.0922 -2.0299 -0.8598
C 1.9824 -0.1170 -3.6714
C -2.2176 -0.9502 -0.9598
H -1.7094 2.8210 1.7620
SMILES: COc1ccc(C[SiH2][Si](C)(C)C)cc1

43
C15H19F2NO5S
C 0.1242 -3.3363 0.7955
C -1.1378 3.6622 -1.0283
C 1.7067 -1.6171 1.1782
H -1.4186 -1.6558 2.2059
C 2.4944 -3.9955 1.4965
S 2.6137 0.5305 0.6612
C -0.0724 -2.2061 -2.0658
H -2.5879 5.2333 -0.8896
C 0.6021 3.1639 0.3844
H 1.4973 3.6856 0.7171
H 0.4653 -3.9159 -0.0594
H -0.5861 -3.9358 1.3624
C 1.0348 0.1992 0.0123
F 0.9903 -2.9380 3.0069
C -1.9056 4.8122 -1.6248
C -2.2680 -0.2407 0.8557
H -1.8242 2.8748 -0.6922
H 0.4865 3.8504 -2.4161
H 1.8756 2.3021 -1.2139
O 0.3316 1.0104 -0.7755
H -2.4869 4.4746 -2.4822
C 1.3474 -2.9981 1.6481
O 3.0700 -4.3927 2.6324
H -0.6235 -2.4849 -2.9589
C -1.6934 -1.6063 1.1510
H -3.2874 -0.1602 1.2291
H 0.4106 -1.2407 -2.2250
C -0.4990 -2.0018 0.2866
N 2.7952 -0.9247 1.4231
O 2.8504 -4.3769 0.4191
H 0.2585 2.4908 1.1732
H -2.4686 -2.3543 0.9712
C -0.0649 3.0514 -1.9198
H -1.2186 5.5929 -1.9487
O -1.0273 -2.1340 -1.0213
H -2.2479 -0.0223 -0.2107
F -1.5237 0.7461 1.5030
H 2.6156 -3.9688 3.3711
O -0.3877 4.1372 0.0859
C 0.8285 2.3577 -0.9095
C 0.6743 -1.0626 0.4099
H 0.6959 -2.9580 -1.8739
H -0.4395 2.3523 -2.6641
SMILES: CO[C@@]1(CCF)C[C@@](F)(C(=O)O)c2nsc(O[C@@H]3CO[C@@H](C)C3)c21

43
C15H19F2NO5S
C -1.7097 0.4610 1.9423
C -3.1550 0.1030 1.6597
C -1.7427 1.9941 2.0689
C 1.2902 -0.3235 -0.0246
H -1.2951 -0.0441 2.8157
H 1.3541 1.5557 -2.3113
H -3.6925 -0.0225 2.6002
H 3.1839 -1.5635 -2.3984
H 0.9762 -2.7278 -2.4697
C 0.3767 0.0705 0.9191
C 2.5839 -0.1388 0.4795
H -0.1621 1.4283 -1.3959
O -3.0505 2.4079 1.7032
C 0.3661 1.0912 -2.2896
C 0.9387 -2.4104 -1.4253
H -1.5501 2.3332 3.0856
H -3.2305 -0.8102 1.0743
C 3.6192 -0.5761 -0.5179
H 5.8211 -0.8626 0.2511
H 2.9025 0.1829 -2.3735
H -3.2837 1.3731 -0.0723
C 2.8035 -0.7367 -1.8009
H -0.1874 1.3982 -3.1720
C -5.1536 1.5530 0.9722
F -0.3892 -2.7970 0.5168
H -5.4143 2.5085 0.5225
S 1.2577 0.6142 2.3158
O 0.4342 -0.3231 -2.3398
C -0.4313 -2.7317 -0.8750
N 2.7616 0.3375 1.6907
H -5.5228 1.5390 1.9968
C 1.3090 -0.9295 -1.4050
O 4.6311 1.4762 -1.1811
H 1.6854 -2.9845 -0.8745
H -5.6448 0.7605 0.4089
O -0.9477 0.0552 0.7887
C 4.7747 0.4151 -0.6461
C -3.6607 1.3547 0.9580
O 5.9326 0.0257 -0.1098
H -1.1581 -1.9687 -1.1487
F 4.1447 -1.8165 -0.1153
H -0.9950 2.4337 1.4027
H -0.7702 -3.7051 -1.2258
SMILES: CO[C@@]1(CCF)C[C@@](F)(C(=O)O)c2nsc(O[C@H]3CO[C@H](C)C3)c21